## Calculated conformers (isolated molecules, atoms numbered as in the SMILES, hydrogens last, machine-learned potential, ±0.4 kJ/mol)

### CC(=O)[C@@H]1CO[C@@H]2C[C@H]3CC[C@H](CO)C[C@]321

{"conformer": "1", "shape": "C1-C2-C4-C5 -163°; C11-C12-C13-O14 -60°; C12-C13-O14-H34 179°", "relative_energy_kj_per_mol": 0.00}
{"conformer": "2", "shape": "C1-C2-C4-C5 -162°; C11-C12-C13-O14 65°; C12-C13-O14-H34 -69°", "relative_energy_kj_per_mol": 1.50}
{"conformer": "3", "shape": "C1-C2-C4-C5 -163°; C11-C12-C13-O14 -59°; C12-C13-O14-H34 -80°", "relative_energy_kj_per_mol": 3.00}
{"conformer": "4", "shape": "C1-C2-C4-C5 -53°; C11-C12-C13-O14 172°; C12-C13-O14-H34 180°", "relative_energy_kj_per_mol": 4.50}
{"conformer": "5", "shape": "C1-C2-C4-C5 -170°; C11-C12-C13-O14 -66°; C12-C13-O14-H34 175°", "relative_energy_kj_per_mol": 5.46}

### CC(=O)[C@@H]1CO[C@@H]2CCSC[C@H]21

{"conformer": "1", "shape": "C1-C2-C4-C5 35°; O6 on C7 equatorial; C4 on C12 equatorial", "relative_energy_kj_per_mol": 0.00}
{"conformer": "2", "shape": "C1-C2-C4-C5 177°; O6 on C7 equatorial; C4 on C12 equatorial", "relative_energy_kj_per_mol": 0.13}
{"conformer": "3", "shape": "C1-C2-C4-C5 -60°; O6 on C7 equatorial; C4 on C12 equatorial", "relative_energy_kj_per_mol": 0.34}
{"conformer": "4", "shape": "C1-C2-C4-C5 -142°; O6 on C7 equatorial; C4 on C12 equatorial", "relative_energy_kj_per_mol": 0.57}
{"conformer": "5", "shape": "C1-C2-C4-C5 -75°", "relative_energy_kj_per_mol": 19.26}

### CC(=O)[C@@H]1COC[C@@]1(NN)NS(=O)(=O)[C@H]1CCCN1

{"conformer": "1", "shape": "C1-C2-C4-C5 -142°; C7-C8-N9-N10 -179°; C8-N9-N10-H29 -120°; C7-C8-N11-S12 -47°; C8-N11-S12-O13 55°", "relative_energy_kj_per_mol": 0.00}
{"conformer": "2", "shape": "C1-C2-C4-C5 -85°; C7-C8-N9-N10 75°; C8-N9-N10-H29 -141°; C7-C8-N11-S12 155°; C8-N11-S12-O13 -47°; hydrogen bond N9-H···O3 2.03 Å", "relative_energy_kj_per_mol": 0.11}
{"conformer": "3", "shape": "C1-C2-C4-C5 49°; C7-C8-N9-N10 59°; C8-N9-N10-H29 87°; C7-C8-N11-S12 172°; C8-N11-S12-O13 10°; hydrogen bond N9-H···O13 2.26 Å; hydrogen bond N10-H···N19 2.20 Å", "relative_energy_kj_per_mol": 5.44}
{"conformer": "4", "shape": "C1-C2-C4-C5 -4°; C7-C8-N9-N10 -155°; C8-N9-N10-H29 -82°; C7-C8-N11-S12 -67°; C8-N11-S12-O13 176°; hydrogen bond N10-H···N19 2.25 Å; hydrogen bond N11-H···O3 2.09 Å", "relative_energy_kj_per_mol": 9.65}
{"conformer": "5", "shape": "C1-C2-C4-C5 46°; C7-C8-N9-N10 67°; C8-N9-N10-H29 29°; C7-C8-N11-S12 -34°; C8-N11-S12-O13 -28°; hydrogen bond N10-H···O13 2.20 Å", "relative_energy_kj_per_mol": 14.77}

### CC(=O)[C@@H]1COC[C@]1(NN)NS(=O)(=O)[C@H]1CCCN1

{"conformer": "1", "shape": "C1-C2-C4-C5 13°; C7-C8-N9-N10 -177°; C8-N9-N10-H29 -153°; C7-C8-N11-S12 73°; C8-N11-S12-O13 -34°; hydrogen bond N10-H···O14 2.29 Å; hydrogen bond N11-H···O3 2.24 Å", "relative_energy_kj_per_mol": 0.00}
{"conformer": "2", "shape": "C1-C2-C4-C5 -112°; C7-C8-N9-N10 179°; C8-N9-N10-H29 -91°; C7-C8-N11-S12 45°; C8-N11-S12-O13 -103°; hydrogen bond N9-H···O14 2.25 Å; hydrogen bond N11-H···O3 1.95 Å", "relative_energy_kj_per_mol": 11.53}
{"conformer": "3", "shape": "C1-C2-C4-C5 -141°; C7-C8-N9-N10 -175°; C8-N9-N10-H29 -150°; C7-C8-N11-S12 67°; C8-N11-S12-O13 104°", "relative_energy_kj_per_mol": 13.06}
{"conformer": "4", "shape": "C1-C2-C4-C5 -63°; C7-C8-N9-N10 177°; C8-N9-N10-H29 -157°; C7-C8-N11-S12 71°; C8-N11-S12-O13 50°; hydrogen bond N11-H···O3 1.89 Å", "relative_energy_kj_per_mol": 14.63}
{"conformer": "5", "shape": "C1-C2-C4-C5 -136°; C7-C8-N9-N10 56°; C8-N9-N10-H29 152°; C7-C8-N11-S12 86°; C8-N11-S12-O13 -25°; hydrogen bond N9-H···O13 2.18 Å; hydrogen bond N11-H···O3 1.99 Å", "relative_energy_kj_per_mol": 19.95}

### CC(=O)[C@@H]1COc2c1cc(O)n2B(O)O

{"conformer": "1", "shape": "C1-C2-C4-C5 169°; C9-C10-O11-H23 178°; C10-N12-B13-O14 180°; N12-B13-O14-H24 -1°; N12-B13-O15-H25 180°; hydrogen bond O11-H···O15 1.93 Å", "relative_energy_kj_per_mol": 0.00}
{"conformer": "2", "shape": "C1-C2-C4-C5 69°; C9-C10-O11-H23 175°; C10-N12-B13-O14 0°; N12-B13-O14-H24 179°; N12-B13-O15-H25 -1°; hydrogen bond O11-H···O14 1.94 Å", "relative_energy_kj_per_mol": 3.10}

### CC(=O)[C@@H]1CS[C@@H]([C@@](C)(C(=O)C[N+](=O)[O-])[C@H]2CC[C@H]3CC[C@H]32)C1

{"conformer": "1", "shape": "C1-C2-C4-C5 168°; S6-C7-C8-C9 65°; C7-C8-C10-O11 21°; C8-C10-C12-N13 -161°; C10-C12-N13-O14 -100°", "relative_energy_kj_per_mol": 0.00}
{"conformer": "2", "shape": "C1-C2-C4-C5 172°; S6-C7-C8-C9 -62°; C7-C8-C10-O11 74°; C8-C10-C12-N13 -176°; C10-C12-N13-O14 87°", "relative_energy_kj_per_mol": 3.06}
{"conformer": "3", "shape": "C1-C2-C4-C5 169°; S6-C7-C8-C9 68°; C7-C8-C10-O11 13°; C8-C10-C12-N13 126°; C10-C12-N13-O14 127°", "relative_energy_kj_per_mol": 4.51}
{"conformer": "4", "shape": "C1-C2-C4-C5 -50°; S6-C7-C8-C9 -64°; C7-C8-C10-O11 45°; C8-C10-C12-N13 -169°; C10-C12-N13-O14 84°", "relative_energy_kj_per_mol": 7.16}
{"conformer": "5", "shape": "C1-C2-C4-C5 76°; S6-C7-C8-C9 67°; C7-C8-C10-O11 22°; C8-C10-C12-N13 -162°; C10-C12-N13-O14 -101°", "relative_energy_kj_per_mol": 8.25}